**Computed reaction thermochemistry (gas phase, 298.15 K, from a machine-learned potential, ±0.6 kcal/mol)**

reaction	ΔH (kcal/mol)	Gibbs energy of reaction (kcal/mol)
C#CC1CCC(C=C)CC1 + Cl (hydrogen chloride) ⇌ C#CC1CCC(CCCl)CC1	-14.2	-3.6